Calculated positions (Å), molecules relaxed and distorted. Atoms in the order of the SMILES, hydrogens last

N#CC/C=C/OCc1cccs1

Relaxed:
atom	x (Å)	y (Å)	z (Å)
N1	-4.273	-2.024	0.063
C2	-3.304	-1.797	0.649
C3	-2.059	-1.503	1.370
C4	-1.309	-0.359	0.749
C5	-1.021	0.730	1.464
O6	-0.365	1.844	1.065
C7	0.036	1.907	-0.299
C8	1.188	1.010	-0.619
C9	1.352	0.220	-1.722
C10	2.598	-0.465	-1.731
C11	3.350	-0.180	-0.629
S12	2.557	0.920	0.416
H13	-1.458	-2.413	1.368
H14	-2.309	-1.281	2.407
H15	-1.002	-0.470	-0.279
H16	-1.313	0.820	2.502
H17	0.303	2.951	-0.448
H18	-0.806	1.665	-0.952
H19	0.604	0.130	-2.496
H20	2.913	-1.141	-2.511
H21	4.320	-0.568	-0.368

0.397 eV higher:
atom	x (Å)	y (Å)	z (Å)
N1	-4.292	-1.997	0.027
C2	-3.311	-1.800	0.625
C3	-2.037	-1.489	1.334
C4	-1.274	-0.359	0.773
C5	-1.007	0.734	1.444
O6	-0.375	1.867	1.069
C7	-0.005	1.924	-0.297
C8	1.189	0.975	-0.638
C9	1.324	0.232	-1.756
C10	2.591	-0.462	-1.726
C11	3.382	-0.154	-0.651
S12	2.542	0.919	0.426
H13	-1.498	-2.421	1.351
H14	-2.321	-1.266	2.413
H15	-1.015	-0.455	-0.303
H16	-1.310	0.851	2.494
H17	0.252	2.952	-0.447
H18	-0.814	1.675	-0.902
H19	0.611	0.136	-2.492
H20	2.901	-1.151	-2.530
H21	4.361	-0.600	-0.388

C[Si](C)(C)[C@@H]1CC[C@@H](F)C1=O

1.754 eV higher:
atom	x (Å)	y (Å)	z (Å)
C1	0.233	1.929	-1.810
Si2	0.367	0.161	-1.227
C3	-0.042	-1.032	-2.594
C4	2.079	-0.172	-0.556
C5	-0.568	-0.066	0.325
C6	-0.777	0.978	1.319
C7	-1.021	0.198	2.620
C8	-0.310	-1.110	2.346
F9	-0.682	-2.137	3.174
C10	-0.661	-1.398	0.886
O11	-0.769	-2.501	0.411
H12	-0.774	2.148	-2.168
H13	0.466	2.635	-1.012
H14	0.925	2.119	-2.633
H15	-0.049	-2.053	-2.215
H16	-1.028	-0.824	-3.012
H17	0.687	-0.966	-3.404
H18	2.331	0.491	0.272
H19	2.830	-0.021	-1.334
H20	2.169	-1.202	-0.209
H21	-1.866	-0.098	-0.256
H22	-1.490	1.789	1.185
H23	0.217	1.430	1.351
H24	-0.658	0.709	3.509
H25	-2.085	-0.011	2.744
H26	0.777	-0.987	2.421

Relaxed:
atom	x (Å)	y (Å)	z (Å)
C1	0.233	1.929	-1.810
Si2	0.367	0.161	-1.227
C3	-0.042	-1.032	-2.594
C4	2.079	-0.172	-0.556
C5	-0.868	-0.073	0.191
C6	-0.777	0.978	1.319
C7	-1.021	0.198	2.620
C8	-0.310	-1.110	2.346
F9	-0.682	-2.137	3.174
C10	-0.661	-1.398	0.886
O11	-0.769	-2.501	0.411
H12	-0.774	2.148	-2.168
H13	0.466	2.635	-1.012
H14	0.925	2.119	-2.633
H15	-0.049	-2.053	-2.215
H16	-1.028	-0.824	-3.012
H17	0.687	-0.966	-3.404
H18	2.331	0.491	0.272
H19	2.830	-0.021	-1.334
H20	2.169	-1.202	-0.209
H21	-1.866	-0.098	-0.256
H22	-1.490	1.789	1.185
H23	0.217	1.430	1.351
H24	-0.658	0.709	3.509
H25	-2.085	-0.011	2.744
H26	0.777	-0.987	2.421

c1coc(-c2ccc(-c3cccs3)s2)c1

Relaxed:
atom	x (Å)	y (Å)	z (Å)
C1	-1.976	3.874	1.982
C2	-1.581	3.293	3.140
O3	-0.960	2.107	2.895
C4	-0.963	1.931	1.544
C5	-0.358	0.720	1.052
C6	0.200	-0.300	1.781
C7	0.706	-1.343	0.965
C8	0.530	-1.112	-0.375
C9	0.913	-1.940	-1.501
C10	1.072	-1.573	-2.814
C11	1.454	-2.656	-3.649
C12	1.580	-3.827	-2.958
S13	1.226	-3.623	-1.295
S14	-0.274	0.395	-0.639
C15	-1.574	2.988	0.936
H16	-2.488	4.814	1.882
H17	-1.656	3.577	4.173
H18	0.246	-0.287	2.859
H19	1.197	-2.225	1.348
H20	0.934	-0.559	-3.160
H21	1.632	-2.569	-4.708
H22	1.861	-4.796	-3.336
H23	-1.719	3.111	-0.123

0.176 eV higher:
atom	x (Å)	y (Å)	z (Å)
C1	-1.976	3.874	1.982
C2	-1.581	3.293	3.140
O3	-0.960	2.107	2.895
C4	-0.963	1.931	1.544
C5	-0.358	0.720	1.052
C6	0.200	-0.300	1.781
C7	0.706	-1.343	0.965
C8	0.530	-1.112	-0.375
C9	0.913	-1.940	-1.501
C10	1.072	-1.573	-2.814
C11	1.454	-2.656	-3.649
C12	1.580	-3.827	-2.958
S13	1.226	-3.623	-1.295
S14	-0.274	0.395	-0.639
C15	-1.574	2.988	0.936
H16	-2.488	4.814	1.882
H17	-1.656	3.577	4.173
H18	0.246	-0.287	2.859
H19	1.197	-2.225	1.348
H20	0.934	-0.559	-3.160
H21	1.632	-2.569	-4.708
H22	1.889	-4.894	-3.373
H23	-1.719	3.111	-0.123

N#CC[C@H]1CC[C@H](c2ccco2)CC1

5.398 eV higher:
atom	x (Å)	y (Å)	z (Å)
N1	-4.068	-3.330	0.536
C2	-3.349	-2.571	1.098
C3	-2.552	-1.716	1.719
C4	-1.394	-1.165	1.122
C5	-1.760	-0.557	-0.275
C6	-0.419	-0.045	-1.095
C7	0.496	0.868	-0.148
C8	1.697	1.378	-1.030
C9	2.125	1.013	-2.238
C10	3.277	1.777	-2.422
C11	3.506	2.325	-1.257
O12	2.450	2.175	-0.319
C13	0.876	0.183	1.094
C14	-0.538	-0.345	1.698
H15	-2.208	-2.148	2.791
H16	-3.093	-0.850	2.105
H17	-0.700	-2.127	0.616
H18	-2.325	0.316	-0.083
H19	-2.217	-1.259	-0.906
H20	-0.806	0.530	-2.012
H21	0.192	-1.002	-1.303
H22	-0.095	1.784	0.062
H23	1.648	0.317	-2.987
H24	3.905	1.935	-3.267
H25	4.223	2.973	-0.929
H26	1.337	-0.642	0.903
H27	1.492	0.615	1.731
H28	-0.090	-0.946	2.777
H29	-1.079	0.485	2.120

Relaxed:
atom	x (Å)	y (Å)	z (Å)
N1	-4.119	-3.254	0.496
C2	-3.435	-2.541	1.098
C3	-2.546	-1.636	1.826
C4	-1.319	-1.237	1.002
C5	-1.718	-0.514	-0.281
C6	-0.497	-0.070	-1.077
C7	0.417	0.816	-0.234
C8	1.604	1.263	-1.010
C9	2.074	0.991	-2.254
C10	3.286	1.743	-2.406
C11	3.458	2.411	-1.242
O12	2.445	2.132	-0.376
C13	0.828	0.082	1.048
C14	-0.395	-0.361	1.842
H15	-2.241	-2.128	2.751
H16	-3.113	-0.745	2.101
H17	-0.780	-2.150	0.730
H18	-2.318	0.363	-0.016
H19	-2.351	-1.159	-0.892
H20	-0.809	0.462	-1.977
H21	0.065	-0.951	-1.402
H22	-0.149	1.708	0.060
H23	1.616	0.340	-2.978
H24	3.934	1.779	-3.263
H25	4.207	3.092	-0.885
H26	1.426	-0.791	0.771
H27	1.463	0.728	1.654
H28	-0.085	-0.897	2.741
H29	-0.951	0.523	2.173

CCCN=C=S

0.377 eV higher:
atom	x (Å)	y (Å)	z (Å)
C1	-1.187	-1.129	-0.206
C2	-0.812	0.227	-0.700
C3	0.116	0.895	0.235
N4	1.352	0.279	0.293
C5	2.475	0.166	0.762
S6	3.940	-0.069	1.322
H7	-1.823	-1.679	-0.915
H8	-0.269	-1.763	-0.214
H9	-1.653	-1.117	0.750
H10	-0.389	0.247	-1.675
H11	-1.745	0.830	-0.786
H12	-0.292	1.034	1.272
H13	0.317	1.987	-0.101

Relaxed:
atom	x (Å)	y (Å)	z (Å)
C1	-1.167	-1.158	-0.257
C2	-0.837	0.257	-0.703
C3	0.118	0.960	0.246
N4	1.382	0.280	0.305
C5	2.466	0.180	0.778
S6	3.929	-0.044	1.338
H7	-1.845	-1.641	-0.958
H8	-0.263	-1.762	-0.191
H9	-1.642	-1.156	0.724
H10	-0.395	0.249	-1.699
H11	-1.746	0.859	-0.760
H12	-0.300	0.989	1.254
H13	0.300	1.985	-0.076

COP(=O)(/C=C/CC(N)=O)OC

Relaxed:
atom	x (Å)	y (Å)	z (Å)
C1	1.501	2.996	1.296
O2	0.515	2.027	0.904
P3	0.968	0.527	0.738
O4	2.101	0.259	-0.146
C5	-0.550	-0.248	0.245
C6	-0.580	-1.045	-0.828
C7	-1.810	-1.727	-1.334
C8	-2.351	-1.164	-2.646
N9	-2.100	0.150	-2.865
O10	-2.998	-1.849	-3.411
O11	1.215	0.112	2.251
C12	1.925	-1.107	2.504
H13	1.792	2.826	2.330
H14	2.369	2.932	0.645
H15	1.030	3.968	1.198
H16	-1.440	-0.077	0.841
H17	0.338	-1.182	-1.391
H18	-1.625	-2.783	-1.517
H19	-2.616	-1.652	-0.603
H20	-1.531	0.690	-2.241
H21	-2.448	0.565	-3.709
H22	2.866	-1.111	1.960
H23	1.323	-1.963	2.202
H24	2.103	-1.144	3.573

10.391 eV higher:
atom	x (Å)	y (Å)	z (Å)
C1	1.298	2.950	1.120
O2	0.436	2.111	0.936
P3	0.977	0.418	0.790
O4	2.111	0.225	-0.220
C5	-0.701	-0.331	0.081
C6	-0.475	-1.022	-0.893
C7	-1.758	-1.877	-1.193
C8	-2.592	-1.173	-2.542
N9	-2.157	0.160	-2.918
O10	-2.904	-1.837	-3.412
O11	1.162	0.008	2.173
C12	2.084	-1.004	2.688
H13	1.857	2.753	2.408
H14	2.629	3.043	0.729
H15	1.068	4.048	1.347
H16	-1.609	-0.282	0.844
H17	0.388	-1.248	-1.551
H18	-1.692	-2.854	-1.679
H19	-2.472	-1.578	-0.631
H20	-1.607	0.868	-2.346
H21	-2.558	0.632	-3.548
H22	2.886	-1.281	2.054
H23	1.270	-1.917	2.166
H24	2.099	-0.983	3.636